## Reaction enthalpies from bond strengths (computed, gas phase, 298.15 K, bond dissociation enthalpies in kcal/mol, machine-learned potential, ±0.6 kcal/mol)

FCC=Cc1cccc(-c2ccncc2)c1 + hydrogen ([H][H]) → C=CCF + (4-pyridyl)benzene (c1ccc(-c2ccncc2)cc1); broken C-C in FCC=Cc1cccc(-c2ccncc2)c1 117.1, H-H in hydrogen ([H][H]) 104.1; formed C-H in C=CCF 111.7, C-H in (4-pyridyl)benzene (c1ccc(-c2ccncc2)cc1) 112.8; ΔH 221.2 - 224.5 = -3.3 kcal/mol

C=CCC(=S)Cc1ccc(N)cc1 + hydrogen ([H][H]) → Cc1ccc(N)cc1 + C=CCC=S; broken C-C in C=CCC(=S)Cc1ccc(N)cc1 72.1, H-H in hydrogen ([H][H]) 104.1; formed C-H in Cc1ccc(N)cc1 88.3, C-H in C=CCC=S 91.2; ΔH 176.2 - 179.5 = -3.3 kcal/mol

C#CCCC=S + chlorine (ClCl) → S=CCCl + chloromethylacetylene (C#CCCl); broken C-C in C#CCCC=S 58.5, Cl-Cl in chlorine (ClCl) 57.8; formed C-Cl in S=CCCl 62.6, C-Cl in chloromethylacetylene (C#CCCl) 69.6; ΔH 116.3 - 132.2 = -15.9 kcal/mol